Calculated positions (Å) and forces (eV/Å, ±0.009), one bond to hydrogen stretched or pressed. Atoms in the order of the SMILES, hydrogens last

| molecule | bond | relaxed length (Å) | length (Å) | force on H, away from its neighbour (eV/Å) | energy above the relaxed shape (eV) |
| --- | --- | --- | --- | --- | --- |
| C=C[C@@H]1CCC=C1S(C)(=O)=O | C3–H15 | 1.089 | 1.002 | 3.714 | 0.149 |
| O=C(O)/C(CCO)=N\O | O7–H15 | 0.963 | 1.252 | -5.436 | 1.097 |

C=C[C@@H]1CCC=C1S(C)(=O)=O

Positions:
C1 -1.787 1.847 0.940
C2 -0.572 1.427 0.590
C3 0.017 0.113 1.010
C4 1.409 0.274 1.672
C5 2.444 0.032 0.556
C6 1.677 -0.794 -0.439
C7 0.369 -0.756 -0.182
S8 -0.803 -1.678 -1.101
C9 -1.614 -0.483 -2.115
O10 -1.768 -2.189 -0.170
O11 -0.087 -2.569 -1.967
H12 -2.164 2.809 0.624
H13 -2.433 1.232 1.554
H14 0.058 2.058 -0.032
H15 -0.630 -0.357 1.613
H16 1.521 -0.496 2.435
H17 1.519 1.243 2.154
H18 2.778 0.962 0.090
H19 3.336 -0.479 0.917
H20 2.117 -1.345 -1.258
H21 -0.888 -0.051 -2.799
H22 -2.377 -1.033 -2.663
H23 -2.065 0.275 -1.482

Forces:
C1 -0.025 -0.034 0.026
C2 0.066 0.086 -0.069
C3 2.265 1.628 -2.133
C4 0.021 0.012 -0.038
C5 0.014 -0.016 0.005
C6 0.026 -0.016 -0.013
C7 0.013 0.016 -0.058
S8 0.021 0.032 0.029
C9 -0.012 -0.016 -0.013
O10 0.000 0.006 0.003
O11 0.002 -0.016 -0.011
H12 0.002 0.001 -0.001
H13 0.009 0.016 -0.012
H14 -0.018 -0.006 0.006
H15 -2.381 -1.738 2.260
H16 -0.008 -0.004 -0.004
H17 0.009 0.015 0.009
H18 -0.004 -0.001 0.001
H19 -0.006 0.010 -0.003
H20 0.000 0.008 0.011
H21 0.005 0.003 -0.006
H22 0.006 0.006 0.004
H23 -0.006 0.004 0.008

O=C(O)/C(CCO)=N\O

Positions:
O1 -1.971 -0.046 -0.554
C2 -1.367 0.592 0.271
O3 -1.953 1.578 0.936
C4 0.072 0.245 0.590
C5 0.605 -1.060 0.074
C6 0.769 -1.127 -1.454
O7 -0.337 -1.683 -2.122
N8 0.912 0.951 1.255
O9 0.405 2.181 1.704
H10 -1.294 2.028 1.489
H11 -0.051 -1.875 0.381
H12 1.575 -1.203 0.547
H13 1.011 -0.131 -1.841
H14 1.612 -1.777 -1.678
H15 -1.350 -1.059 -1.732
H16 1.128 2.532 2.227

Forces:
O1 -0.435 -0.020 -0.186
C2 0.305 0.235 0.280
O3 -0.007 -0.201 -0.170
C4 0.031 -0.063 -0.029
C5 0.069 -0.005 0.036
C6 -0.469 0.073 -0.061
O7 -4.214 2.416 1.414
N8 -0.044 0.028 0.003
O9 -0.045 0.003 -0.009
H10 0.041 0.002 0.011
H11 -0.008 -0.010 -0.023
H12 -0.007 0.015 0.034
H13 0.058 0.063 0.020
H14 0.033 -0.059 -0.002
H15 4.673 -2.491 -1.327
H16 0.018 0.014 0.011